Calculated reaction enthalpies from bond strengths (isolated molecules, 298.15 K, bond dissociation enthalpies in kJ/mol, ±2 kJ/mol)

CC(=O)NCC#CCC(N)=O + C -> CCC(N)=O + C#CCNC(C)=O
Broken: C-C in CC(=O)NCC#CCC(N)=O 523.7, C-H in C 438.0
Formed: C-C in CCC(N)=O 362.3, C-H in C#CCNC(C)=O 559.5
ΔH = 961.7 - 921.8 = 39.9 kJ/mol

CC(=O)NCC#CCCO + N -> CC(=O)NCC#CCCN + O
Broken: C-O in CC(=O)NCC#CCCO 408.2, N-H in N 448.6
Formed: C-N in CC(=O)NCC#CCCN 364.8, O-H in O 496.4
ΔH = 856.8 - 861.2 = -4.4 kJ/mol